Conformers, computed (isolated molecules, atoms numbered as in the SMILES, hydrogens last, ±0.4 kJ/mol)

**COCC(=S)C(=O)OC**

| conformer | shape | ΔE (kJ/mol) |
| --- | --- | --- |
| 1 | C1-O2-C3-C4 71°; O2-C3-C4-S5 -137°; C3-C4-C6-O7 64°; C4-C6-O8-C9 -179° | 0.0 |
| 2 | C1-O2-C3-C4 71°; O2-C3-C4-S5 -143°; C3-C4-C6-O7 -112°; C4-C6-O8-C9 -178° | 0.1 |
| 3 | C1-O2-C3-C4 -169°; O2-C3-C4-S5 -137°; C3-C4-C6-O7 53°; C4-C6-O8-C9 -180° | 1.5 |
| 4 | C1-O2-C3-C4 -166°; O2-C3-C4-S5 -132°; C3-C4-C6-O7 46°; C4-C6-O8-C9 -179° | 1.6 |
| 5 | C1-O2-C3-C4 -172°; O2-C3-C4-S5 -142°; C3-C4-C6-O7 -125°; C4-C6-O8-C9 -179° | 5.0 |

17
COCC(=S)C(=O)OC conformer 1, 0.0 kJ/mol
C 2.078 -0.839 0.250
O 1.632 -0.088 -0.866
C 0.664 -0.779 -1.616
C -0.648 -0.866 -0.875
S -1.573 -2.184 -0.774
C -1.098 0.448 -0.299
O -1.377 1.387 -0.998
O -1.144 0.433 1.031
C -1.582 1.668 1.618
H 1.270 -1.013 0.966
H 2.485 -1.802 -0.068
H 2.859 -0.256 0.728
H 0.993 -1.787 -1.880
H 0.500 -0.198 -2.524
H -1.536 1.510 2.688
H -2.598 1.889 1.303
H -0.925 2.479 1.315

17
COCC(=S)C(=O)OC conformer 2, 0.1 kJ/mol
C -0.860 -1.965 1.082
O -0.413 -0.679 1.485
C 0.965 -0.511 1.271
C 1.295 -0.397 -0.199
S 2.609 -1.011 -0.902
C 0.274 0.370 -0.997
O -0.442 -0.121 -1.827
O 0.271 1.653 -0.633
C -0.708 2.458 -1.308
H -0.764 -2.102 0.003
H -0.296 -2.746 1.598
H -1.908 -2.032 1.359
H 1.551 -1.324 1.708
H 1.243 0.429 1.750
H -1.706 2.101 -1.068
H -0.557 3.464 -0.938
H -0.554 2.412 -2.382

17
COCC(=S)C(=O)OC conformer 3, 1.5 kJ/mol
C 0.698 2.453 1.160
O 0.514 1.422 0.214
C -0.808 1.391 -0.267
C -0.980 0.122 -1.047
S -1.744 0.011 -2.463
C -0.496 -1.098 -0.313
O -0.873 -1.352 0.803
O 0.346 -1.834 -1.028
C 0.816 -3.009 -0.352
H 0.497 3.433 0.719
H 0.043 2.310 2.024
H 1.734 2.411 1.481
H -1.521 1.369 0.569
H -1.032 2.251 -0.902
H -0.018 -3.667 -0.125
H 1.319 -2.732 0.570
H 1.504 -3.482 -1.042

17
COCC(=S)C(=O)OC conformer 4, 1.6 kJ/mol
C 2.021 1.793 0.837
O 0.733 1.345 0.469
C 0.122 0.619 1.508
C -1.065 -0.091 0.927
S -2.540 -0.098 1.577
C -0.716 -0.934 -0.270
O 0.240 -1.668 -0.265
O -1.570 -0.794 -1.277
C -1.273 -1.615 -2.415
H 2.412 2.364 0.002
H 2.681 0.946 1.041
H 1.976 2.433 1.723
H 0.808 -0.145 1.897
H -0.194 1.269 2.327
H -1.271 -2.662 -2.129
H -0.301 -1.350 -2.822
H -2.061 -1.411 -3.130

**COCC(=S)C(N)=O**

| conformer | shape | ΔE (kJ/mol) |
| --- | --- | --- |
| 1 | C1-O2-C3-C4 -180°; O2-C3-C4-S5 0°; C3-C4-C6-N7 -180°; C4-C6-N7-H14 -180° | 0.0 |
| 2 | C1-O2-C3-C4 -126°; O2-C3-C4-S5 -116°; C3-C4-C6-N7 -158°; C4-C6-N7-H14 -10° | 5.2 |
| 3 | C1-O2-C3-C4 161°; O2-C3-C4-S5 116°; C3-C4-C6-N7 154°; C4-C6-N7-H14 12° | 6.4 |
| 4 | C1-O2-C3-C4 -72°; O2-C3-C4-S5 -60°; C3-C4-C6-N7 169°; C4-C6-N7-H14 173° | 10.6 |

15
COCC(=S)C(N)=O conformer 1, 0.0 kJ/mol
C 1.755 -0.976 -2.030
O 1.023 0.077 -1.443
C 0.335 -0.359 -0.311
C -0.450 0.757 0.306
S -0.503 2.266 -0.270
C -1.201 0.309 1.550
N -1.939 1.251 2.163
O -1.108 -0.846 1.929
H 2.496 -1.379 -1.333
H 2.263 -0.566 -2.897
H 1.094 -1.788 -2.347
H 1.016 -0.758 0.452
H -0.363 -1.173 -0.546
H -2.449 1.000 2.988
H -1.969 2.183 1.789

15
COCC(=S)C(N)=O conformer 2, 5.2 kJ/mol
C -1.925 0.772 -0.992
O -0.655 0.247 -1.343
C -0.368 -0.993 -0.731
C 0.948 -0.846 -0.018
S 2.278 -1.680 -0.411
C 0.905 0.150 1.128
N 2.089 0.674 1.498
O -0.160 0.421 1.652
H -1.983 0.957 0.081
H -2.724 0.089 -1.291
H -2.034 1.706 -1.534
H -1.134 -1.259 0.001
H -0.290 -1.775 -1.485
H 2.938 0.287 1.126
H 2.112 1.249 2.320

15
COCC(=S)C(N)=O conformer 3, 6.4 kJ/mol
C 1.533 0.894 1.755
O 1.067 0.653 0.444
C 0.770 -0.708 0.238
C -0.133 -0.770 -0.959
S 0.264 -1.497 -2.348
C -1.488 -0.127 -0.720
N -2.115 0.348 -1.816
O -1.938 -0.072 0.409
H 1.744 1.956 1.828
H 2.448 0.330 1.958
H 0.773 0.622 2.491
H 1.675 -1.292 0.059
H 0.226 -1.117 1.096
H -1.768 0.107 -2.726
H -3.059 0.672 -1.709

15
COCC(=S)C(N)=O conformer 4, 10.6 kJ/mol
C -0.794 0.059 2.064
O -1.487 -0.781 1.161
C -0.663 -1.221 0.109
C -0.341 -0.104 -0.872
S -1.503 0.678 -1.683
C 1.128 0.275 -0.983
N 1.451 1.087 -2.009
O 1.930 -0.154 -0.172
H 0.096 -0.438 2.458
H -1.481 0.281 2.875
H -0.489 0.996 1.590
H 0.269 -1.641 0.491
H -1.225 -1.986 -0.424
H 2.389 1.439 -2.053
H 0.719 1.509 -2.552

**COCC(=S)CC#N**

| conformer | shape | ΔE (kJ/mol) |
| --- | --- | --- |
| 1 | C1-O2-C3-C4 -165°; O2-C3-C4-S5 -145°; C3-C4-C6-C7 50° | 0.0 |
| 2 | C1-O2-C3-C4 73°; O2-C3-C4-S5 -136°; C3-C4-C6-C7 57° | 4.3 |
| 3 | C1-O2-C3-C4 84°; O2-C3-C4-S5 -145°; C3-C4-C6-C7 -84° | 5.7 |

15
COCC(=S)CC#N conformer 1, 0.0 kJ/mol
C -0.722 -1.324 1.629
O 0.229 -0.754 0.750
C 0.142 0.649 0.728
C 0.891 1.158 -0.472
S 1.721 2.543 -0.461
C 0.783 0.288 -1.707
C -0.612 -0.049 -1.997
N -1.726 -0.282 -2.199
H -0.586 -2.400 1.590
H -1.737 -1.073 1.311
H -0.568 -0.976 2.653
H -0.906 0.964 0.617
H 0.541 1.099 1.639
H 1.228 0.797 -2.558
H 1.321 -0.642 -1.521

15
COCC(=S)CC#N conformer 2, 4.3 kJ/mol
C -1.659 -0.110 -1.242
O -0.550 -0.910 -0.877
C 0.657 -0.189 -0.927
C 0.778 0.795 0.216
S 1.306 2.308 0.022
C 0.368 0.252 1.571
C 1.139 -0.943 1.917
N 1.775 -1.874 2.169
H -2.534 -0.752 -1.218
H -1.804 0.724 -0.549
H -1.531 0.296 -2.249
H 1.459 -0.924 -0.829
H 0.773 0.343 -1.874
H -0.686 -0.028 1.536
H 0.510 1.013 2.333

15
COCC(=S)CC#N conformer 3, 5.7 kJ/mol
C 0.737 -0.722 1.635
O -0.278 0.216 1.309
C 0.188 1.225 0.452
C 0.149 0.822 -1.006
S 1.256 1.308 -2.076
C -1.057 -0.010 -1.407
C -0.841 -1.429 -1.129
N -0.645 -2.550 -0.925
H 0.276 -1.479 2.259
H 1.544 -0.231 2.184
H 1.145 -1.202 0.744
H -0.494 2.073 0.564
H 1.195 1.557 0.713
H -1.240 0.109 -2.473
H -1.934 0.313 -0.844